Computed conformers of C=CCC/C(=N/C)OC (isolated molecules, atoms numbered as in the SMILES, hydrogens last, machine-learned potential, ±0.1 kcal/mol)

conformer	shape	energy above the lowest (kcal/mol)
1	C1-C2-C3-C4 -115°; C2-C3-C4-C5 -71°; C3-C4-C5-N6 -7°; C4-C5-O8-C9 -2°	0.00
2	C1-C2-C3-C4 -116°; C2-C3-C4-C5 -179°; C3-C4-C5-N6 3°; C4-C5-O8-C9 1°	0.09
3	C1-C2-C3-C4 -1°; C2-C3-C4-C5 -180°; C3-C4-C5-N6 0°; C4-C5-O8-C9 0°	0.17
4	C1-C2-C3-C4 -120°; C2-C3-C4-C5 179°; C3-C4-C5-N6 97°; C4-C5-O8-C9 -20°	0.79